Calculated tautomers (gas phase, 298.15 K, machine-learned potential, ±0.5 kcal/mol):

tautomer A                   tautomer B                   ΔH (A to B) (kcal/mol)  ΔG (A to B) (kcal/mol)
C=C(C)C(=N)COC(C)=O          C=C(O)OC=C(N)C(=C)C          26.9                    27.6
C=C(C)C(=N)COC(C)=O          C=C(C)C(N)=COC(C)=O          0.8                     0.9
C=C(C)C(=N)COC(C)=O          C=C(O)OCC(=N)C(=C)C          25.6                    26.1
C=Cc1nc(OC)c[nH]1            CC=C1N=CC(OC)=N1             1.5                     1.7
C=Cc1nc(OC)c[nH]1            C=Cc1ncc(OC)[nH]1            2.4                     2.4
CC(=O)NCNC(=O)CC(C)C         C=C(O)NCNC(O)=CC(C)C         51.7                    52.4
CC(=O)NCNC(=O)CC(C)C         C=C(O)NCN=C(O)CC(C)C         40.4                    41.5
CC(=O)NCNC(=O)CC(C)C         CC(O)=NCNC(=O)CC(C)C         11.4                    12.8
CC(=O)NCNC(=O)CC(C)C         C=C(O)NCNC(=O)CC(C)C         26.8                    27.8
NCc1cc(-c2ccco2)n[nH]1       NCc1cc(-c2ccco2)[nH]n1       1.0                     0.8
CC(=O)CNC(=O)C(N)S(C)(=O)=O  CC(O)=CNC(=O)C(N)S(C)(=O)=O  6.8                     8.5
CC(=O)CNC(=O)C(N)S(C)(=O)=O  CC(=O)CNC(O)C(=N)S(C)(=O)=O  28.1                    28.7
CC(=O)CNC(=O)C(N)S(C)(=O)=O  CC(=O)CN=C(O)C(N)S(C)(=O)=O  12.6                    13.7
CC(=O)CNC(=O)C(N)S(C)(=O)=O  C=C(O)CNC(O)C(=N)S(C)(=O)=O  38.6                    40.3
C=CC=C(C(=O)CC#N)C1CC1       C=CC=C(C(O)=CC#N)C1CC1       3.8                     3.8